Relaxed molecules: calculated positions (Å); atoms in the order of the SMILES, hydrogens last

# C#CCC[C@H](Cl)CCl

Positions:
C1 -0.630 -1.810 -2.353
C2 -1.087 -1.262 -1.383
C3 -1.594 -0.568 -0.200
C4 -0.656 0.553 0.253
C5 0.728 0.064 0.628
Cl6 0.631 -0.996 2.079
C7 1.690 1.179 0.985
Cl8 2.051 2.173 -0.453
H9 -0.241 -2.299 -3.211
H10 -2.573 -0.147 -0.422
H11 -1.729 -1.287 0.610
H12 -1.094 1.070 1.108
H13 -0.540 1.274 -0.557
H14 1.147 -0.553 -0.163
H15 2.632 0.776 1.340
H16 1.265 1.834 1.741

Bonds of each atom but hydrogen, with their lengths:
C1: C2 1.204, H9 1.061
C2: C1 1.204, C3 1.462
C3: C2 1.462, C4 1.530, H10 1.089, H11 1.091
C4: C3 1.530, C5 1.515, H12 1.091, H13 1.091
C5: C4 1.515, Cl6 1.800, C7 1.515, H14 1.087
Cl6: C5 1.800
C7: C5 1.515, Cl8 1.785, H15 1.084, H16 1.087
Cl8: C7 1.785

# FC(F)/C=C/C=C\c1ccccc1

Positions:
F1 -1.379 0.221 -4.718
C2 -0.297 0.247 -3.889
F3 0.761 0.631 -4.659
C4 -0.513 1.212 -2.786
C5 -0.445 0.840 -1.502
C6 -0.685 1.751 -0.398
C7 -0.533 1.469 0.909
C8 -0.010 0.223 1.490
C9 -0.616 -0.301 2.637
C10 -0.155 -1.478 3.210
C11 0.936 -2.142 2.657
C12 1.566 -1.616 1.535
C13 1.099 -0.441 0.957
H14 -0.112 -0.770 -3.544
H15 -0.727 2.233 -3.078
H16 -0.228 -0.195 -1.267
H17 -1.060 2.731 -0.666
H18 -0.845 2.223 1.622
H19 -1.462 0.217 3.071
H20 -0.641 -1.873 4.090
H21 1.300 -3.055 3.107
H22 2.428 -2.113 1.115
H23 1.617 -0.018 0.108

Bonds of each atom but hydrogen, with their lengths:
F1: C2 1.363
C2: F1 1.363, F3 1.364, C4 1.481, H14 1.090
F3: C2 1.364
C4: C2 1.481, C5 1.339, H15 1.083
C5: C4 1.339, C6 1.451, H16 1.083
C6: C5 1.451, C7 1.346, H17 1.083
C7: C6 1.346, C8 1.471, H18 1.084
C8: C7 1.471, C9 1.399, C13 1.398
C9: C8 1.399, C10 1.388, H19 1.083
C10: C9 1.388, C11 1.392, H20 1.080
C11: C10 1.392, C12 1.390, H21 1.081
C12: C11 1.390, C13 1.390, H22 1.080
C13: C8 1.398, C12 1.390, H23 1.081

# CCc1ccc(S(C)(=O)=O)[nH]1

Positions:
C1 -0.023 -2.659 2.388
C2 0.015 -1.145 2.244
C3 -0.244 -0.694 0.844
C4 -0.652 -1.394 -0.276
C5 -0.788 -0.473 -1.344
C6 -0.452 0.762 -0.839
S7 -0.334 2.320 -1.583
C8 1.244 2.315 -2.377
O9 -0.268 3.268 -0.504
O10 -1.327 2.428 -2.605
N11 -0.113 0.613 0.481
H12 -1.000 -3.052 2.113
H13 0.723 -3.129 1.749
H14 0.179 -2.949 3.417
H15 -0.725 -0.694 2.910
H16 0.989 -0.768 2.565
H17 -0.840 -2.452 -0.318
H18 -1.099 -0.673 -2.354
H19 2.014 2.138 -1.631
H20 1.250 1.543 -3.140
H21 1.362 3.300 -2.824
H22 0.091 1.393 1.084

Bonds of each atom but hydrogen, with their lengths:
C1: C2 1.521, H12 1.088, H13 1.089, H14 1.088
C2: C1 1.521, C3 1.493, H15 1.093, H16 1.093
C3: C2 1.493, C4 1.382, N11 1.363
C4: C3 1.382, C5 1.417, H17 1.075
C5: C4 1.417, C6 1.376, H18 1.076
C6: C5 1.376, S7 1.731, N11 1.371
S7: C6 1.731, C8 1.767, O9 1.438, O10 1.429
C8: S7 1.767, H19 1.087, H20 1.085, H21 1.088
O9: S7 1.438
O10: S7 1.429
N11: C3 1.363, C6 1.371, H22 1.007